## Bonds broken and formed (computed, isolated molecules, 298.15 K, bond dissociation enthalpies in kcal/mol, ±0.5 kcal/mol)

N#Cc1cc(C2CC2)no1 + methane (C) → Cc1cc(C2CC2)no1 + hydrogen cyanide (C#N)
Broken: C-C in N#Cc1cc(C2CC2)no1 134.0, C-H in methane (C) 104.7
Formed: C-C in Cc1cc(C2CC2)no1 111.7, C-H in hydrogen cyanide (C#N) 126.3
ΔH = 238.7 - 238.0 = 0.7 kcal/mol